# Calculated bonds broken and formed (gas phase, 298.15 K, bond dissociation enthalpies in kcal/mol, ±0.6 kcal/mol)

COC(=O)c1ccc(Cl)cc1CN + O -> NCc1cc(Cl)ccc1O + COC=O
Broken: C-C in COC(=O)c1ccc(Cl)cc1CN 107.3, O-H in O 118.6
Formed: C-O in NCc1cc(Cl)ccc1O 117.0, C-H in COC=O 99.4
ΔH = 225.9 - 216.4 = 9.5 kcal/mol

COC(=O)c1ccc(S)cc1Cl + ClCl -> Sc1ccc(Cl)c(Cl)c1 + COC(=O)Cl
Broken: C-C in COC(=O)c1ccc(S)cc1Cl 105.2, Cl-Cl in ClCl 57.8
Formed: C-Cl in Sc1ccc(Cl)c(Cl)c1 96.8, C-Cl in COC(=O)Cl 86.0
ΔH = 163.0 - 182.8 = -19.8 kcal/mol